Heats of reaction (calculated, isolated molecules, 298.15 K, machine-learned potential, ±3 kJ/mol)

reaction: heat of reaction (kJ/mol); Gibbs energy of reaction (kJ/mol)
OCCC1C=COC=C1 + Cl (hydrogen chloride) ⇌ OCCC1C=COC(Cl)C1: -56.8; -11.7
OCCC1C=COC=C1 + [H][H] (hydrogen) ⇌ OCCC1C=COCC1: -105.1; -68.9
OCCC1C=COC=C1 + O (water) ⇌ OCCC1C=COC(O)C1: -54.3; -7.5
OCCC1C=COC=C1 + ClCl (chlorine) ⇌ OC(Cl)CC1C=COC=C1 + Cl (hydrogen chloride): -143.0; -140.8
OCCC1C=COC=C1 + O (water) ⇌ OCCC1C=COCC1O: -32.4; 17.8
OCCC1C=COC=C1 + C (methane) ⇌ CC1C=COC=C1 + CCO (ethanol): 12.0; 1.6
OCCC1C=COC=C1 ⇌ C=CC1C=COC=C1 + O (water): 37.4; -10.9
OCCC1C=COC=C1 ⇌ O=CCC1C=COC=C1 + [H][H] (hydrogen): 69.5; 32.0